Calculated bond lengths and angles of NC(=O)c1cccc(OCCl)c1 (isolated molecules, atoms numbered as in the SMILES, hydrogens last):

| bond | length (Å) |
| --- | --- |
| N1-C2 | 1.365 |
| C2=O3 | 1.216 |
| C2-C4 | 1.497 |
| C4:C5 | 1.390 |
| C5:C6 | 1.393 |
| C6:C7 | 1.384 |
| C7:C8 | 1.394 |
| C8-O9 | 1.372 |
| O9-C10 | 1.383 |
| C10-Cl11 | 1.794 |
| C8:C12 | 1.386 |
| C12:C4 | 1.396 |
| N1-H13 | 1.005 |
| N1-H14 | 1.002 |
| C5-H15 | 1.081 |
| C6-H16 | 1.080 |
| C7-H17 | 1.080 |
| C10-H18 | 1.087 |
| C10-H19 | 1.082 |
| C12-H20 | 1.079 |

| angle | value (degrees) |
| --- | --- |
| N1-C2-O3 | 122.1 |
| N1-C2-C4 | 116.1 |
| O3-C2-C4 | 121.7 |
| C2-C4-C5 | 123.0 |
| C2-C4-C12 | 116.4 |
| C5-C4-C12 | 120.6 |
| C4-C5-C6 | 119.5 |
| C5-C6-C7 | 120.4 |
| C6-C7-C8 | 119.7 |
| C7-C8-O9 | 115.0 |
| C7-C8-C12 | 120.7 |
| O9-C8-C12 | 124.3 |
| C8-O9-C10 | 118.1 |
| O9-C10-Cl11 | 112.6 |